## Electron affinities of radicals, computed (gas phase, 298.15 K, from a machine-learned potential, ±0.019 eV)

radical: anion, electron affinity (eV)
- CNC(=O)[C](N)N: CNC(=O)[C-](N)N, 0.689
- CNC(=O)C([NH])N: CNC(=O)C([NH-])N, 1.497
- CC(C)(N)[CH]C(=O)O: CC(C)(N)[CH-]C(=O)O, 1.898
- C[N]C(=O)C(N)N: C[N-]C(=O)C(N)N, 2.883
- CC(C)(N)CC([O])=O: CC(C)(N)CC(=O)[O-], 3.601